Computed heats of reaction (gas phase, 298.15 K, from a machine-learned potential, ±0.9 kcal/mol):

reaction	type	ΔH (kcal/mol)	Gibbs energy of reaction (kcal/mol)
Nc1ccc(CC=C=Cc2ccc(F)cc2)cc1 + C=CC=C (1,3-butadiene) → Nc1ccc(CC2CC=CCC2=Cc2ccc(F)cc2)cc1	Diels-Alder reaction with 1,3-butadiene	-50.8	-35.1
Nc1ccc(CC=C=Cc2ccc(F)cc2)cc1 + Cl (hydrogen chloride) → Nc1ccc(CCC(Cl)=Cc2ccc(F)cc2)cc1	addition of hydrogen chloride to the C=C bond	-26.2	-14.5
Nc1ccc(CC=C=Cc2ccc(F)cc2)cc1 + Cl (hydrogen chloride) → Nc1ccc(CC(Cl)C=Cc2ccc(F)cc2)cc1	addition of hydrogen chloride to the C=C bond	-26.0	-15.1
Nc1ccc(CC=C=Cc2ccc(F)cc2)cc1 + Br (hydrogen bromide) → Nc1ccc(CCC(Br)=Cc2ccc(F)cc2)cc1	addition of hydrogen bromide to the C=C bond	-28.0	-16.1
O=C(O)CC=C=CC[N+](=O)[O-] + Cl (hydrogen chloride) → O=C(O)CC=C(Cl)CC[N+](=O)[O-]	addition of hydrogen chloride to the C=C bond	-29.1	-17.9
O=C(O)CC=C=CC[N+](=O)[O-] + C=CC=C (1,3-butadiene) → O=C(O)CC=C1CC=CCC1C[N+](=O)[O-]	Diels-Alder reaction with 1,3-butadiene	-53.4	-37.9
O=C(O)CC=C=CC[N+](=O)[O-] + Br (hydrogen bromide) → O=C(O)CCC(Br)=CC[N+](=O)[O-]	addition of hydrogen bromide to the C=C bond	-29.0	-17.5
O=C(O)CC=C=CC[N+](=O)[O-] + BrBr (bromine) → O=C(O)CC(Br)C(Br)=CC[N+](=O)[O-]	addition of bromine to the C=C bond	-38.2	-25.9